Computed enthalpies of isomers of C5H4O2 (isolated molecules, 298.15 K, machine-learned potential, ±0.17 kcal/mol)

| isomer | enthalpy above the lowest of these (kcal/mol) |
| --- | --- |
| O=C=C/C=C/C=O | 0.0 |
| O=C=C/C=C\C=O | 0.7 |